## Conformers of CCCc1cccc(C(C)(C)C)c1 (computed, isolated molecules, atoms numbered as in the SMILES, hydrogens last, ±0.4 kJ/mol)

{"conformer": "1", "shape": "C1-C2-C3-C4 64°; C2-C3-C4-C5 76°; C7-C8-C9-C10 1°", "energy_above_the_lowest_kj_per_mol": 0.00}
{"conformer": "2", "shape": "C1-C2-C3-C4 -180°; C2-C3-C4-C5 90°; C7-C8-C9-C10 1°", "energy_above_the_lowest_kj_per_mol": 0.38}
{"conformer": "3", "shape": "C1-C2-C3-C4 -64°; C2-C3-C4-C5 105°; C7-C8-C9-C10 61°", "energy_above_the_lowest_kj_per_mol": 0.48}
{"conformer": "4", "shape": "C1-C2-C3-C4 -179°; C2-C3-C4-C5 -92°; C7-C8-C9-C10 59°", "energy_above_the_lowest_kj_per_mol": 0.52}
{"conformer": "5", "shape": "C1-C2-C3-C4 -175°; C2-C3-C4-C5 -22°; C7-C8-C9-C10 -180°", "energy_above_the_lowest_kj_per_mol": 5.28}